## Computed geometry (gas phase, Å, at the energy minimum)

29
C14H13NS
C -3.64 -0.84 -0.33
H 5.01 0.00 -0.55
H 0.39 -0.21 -0.62
H 0.05 -0.69 2.40
H -2.14 -0.86 3.22
H -1.63 -0.66 -1.03
C -2.27 -0.73 -0.16
C 2.61 0.21 -1.91
H 4.49 2.95 0.12
C -3.93 -0.97 2.06
C 1.75 0.77 -2.76
N -7.04 -1.15 0.45
H 6.12 2.09 0.08
C -4.48 -0.95 0.78
H -4.06 -0.84 -1.32
C -0.27 -0.59 1.37
S 2.36 -0.30 0.77
C 0.65 -0.35 0.43
C -5.90 -1.06 0.60
H 1.25 1.71 -2.52
C -1.71 -0.73 1.13
H 2.48 1.77 -0.45
H -4.59 -1.06 2.92
C -2.56 -0.85 2.23
H 1.53 0.33 -3.72
H 3.10 -0.72 -2.17
C 4.44 0.91 -0.39
C 5.04 2.04 -0.04
C 2.95 0.79 -0.58
SMILES: C=CC(C=C)S/C=C/c1ccc(C#N)cc1